Vibrations, computed (gas phase, harmonic)

CCC[P@H]F, C3H8FP:

Harmonic vibrations (cm^-1): 76, 114, 197, 249, 290, 394, 684, 706, 788, 812, 912, 925, 971, 1055, 1072, 1120, 1245, 1268, 1334, 1378, 1417, 1449, 1500, 1508, 1514, 2360, 3013, 3036, 3041, 3063, 3087, 3113, 3117
Zero-point energy: 2.902 eV
Entropy at 298.15 K (vibrations below 60 cm^-1 counted as 60): 341.8 J/(mol K)
Rotational constants (GHz): 9.247, 1.882, 1.684

C=C(C)N1CC1, C5H9N:

Harmonic vibrations (cm^-1): 113, 183, 241, 282, 402, 522, 546, 704, 748, 834, 858, 915, 924, 1000, 1029, 1055, 1073, 1120, 1137, 1183, 1185, 1250, 1369, 1418, 1444, 1485, 1491, 1500, 1523, 1696, 3039, 3104, 3120, 3129, 3142, 3164, 3215, 3228, 3256
Zero-point energy: 3.572 eV
Entropy at 298.15 K (vibrations below 60 cm^-1 counted as 60): 327.6 J/(mol K)
Rotational constants (GHz): 6.278, 3.159, 2.319

Nc1ccc([C@H]2C=C2B(O)O)cc1, C9H10BNO2:

Harmonic vibrations (cm^-1): 27, 37, 46, 109, 165, 198, 235, 267, 291, 368, 406, 412, 417, 487, 536, 548, 598, 605, 628, 642, 654, 662, 741, 750, 788, 833, 845, 855, 903, 955, 973, 986, 1028, 1030, 1043, 1049, 1093, 1136, 1147, 1196, 1250, 1302, 1304, 1334, 1355, 1389, 1435, 1473, 1556, 1630, 1657, 1674, 1784, 3101, 3164, 3166, 3180, 3182, 3263, 3563, 3664, 3844, 3852
Zero-point energy: 4.886 eV
Entropy at 298.15 K (vibrations below 60 cm^-1 counted as 60): 458.6 J/(mol K)
Rotational constants (GHz): 1.817, 0.403, 0.368

CS(=O)(=O)C[C@H](F)CC#N, C5H8FNO2S:

Harmonic vibrations (cm^-1): 30, 44, 123, 140, 156, 202, 245, 287, 331, 358, 373, 393, 416, 504, 536, 664, 769, 778, 839, 893, 920, 969, 986, 1014, 1082, 1128, 1167, 1189, 1268, 1283, 1357, 1359, 1375, 1396, 1413, 1460, 1461, 1463, 1468, 2302, 3062, 3071, 3080, 3094, 3136, 3142, 3168, 3179
Zero-point energy: 3.662 eV
Entropy at 298.15 K (vibrations below 60 cm^-1 counted as 60): 429.8 J/(mol K)
Rotational constants (GHz): 1.851, 0.774, 0.671